## Bond dissociation enthalpies, computed (gas phase, 298.15 K, from a machine-learned potential, ±0.5 kcal/mol)

### C[Si](C)(C)NC(N)=O

bond: radicals formed | bond dissociation enthalpy (kcal/mol)
C-Si: methyl radical, [CH3] + C[Si](C)NC(N)=O | 94.5
N-Si: C[Si](C)C + [NH]C(N)=O | 115.4
C-N: C[Si](C)(C)[NH] + N[C]=O | 104.6
C-N: C[Si](C)(C)N[C]=O + amino radical, [NH2] | 97.0
C-H: [CH2][Si](C)(C)NC(N)=O + hydrogen atom, [H] | 101.5
N-H: C[Si](C)(C)[N]C(N)=O + hydrogen atom, [H] | 109.4
N-H: C[Si](C)(C)NC([NH])=O + hydrogen atom, [H] | 108.2

### ON1CCN(S)CC1

N-O: hydroxyl radical, [OH] + SN1CC[N]CC1 | 63.5
N-S: ON1CC[N]CC1 + sulfanyl radical, [SH] | 62.6
O-H: [O]N1CCN(S)CC1 + hydrogen atom, [H] | 75.5
C-H: ON1[CH]CN(S)CC1 + hydrogen atom, [H] | 96.4
C-H: ON1C[CH]N(S)CC1 + hydrogen atom, [H] | 94.7
S-H: ON1CCN([S])CC1 + hydrogen atom, [H] | 71.0

### CC(C=O)CCO

C-C: methyl radical, [CH3] + O=C[CH]CCO | 79.3
C-C: C[CH]CCO + formyl radical, [CH]=O | 82.7
C-C: C[CH]C=O + [CH2]CO | 79.5
C-C: [CH2]C(C)C=O + [CH2]O | 87.3
C-O: [CH2]CC(C)C=O + hydroxyl radical, [OH] | 95.2
C-H: [CH2]C(C=O)CCO + hydrogen atom, [H] | 101.6
C-H: C[C](C=O)CCO + hydrogen atom, [H] | 85.6
C-H: CC([C]=O)CCO + hydrogen atom, [H] | 89.5
C-H: CC([CH]CO)C=O + hydrogen atom, [H] | 98.4
C-H: CC(C=O)C[CH]O + hydrogen atom, [H] | 92.8
O-H: CC(C=O)CC[O] + hydrogen atom, [H] | 104.8